# Computed conformers (isolated molecules, atoms numbered as in the SMILES, hydrogens last, ±0.4 kJ/mol)

## C=C[C@H](N/C=C\c1ccc(C#N)cc1)S(C)(=O)=O

conformer	shape	ΔE (kJ/mol)
1	C1-C2-C3-N4 -8°; C2-C3-N4-C5 171°; C3-N4-C5-C6 155°; C5-C6-C7-C8 38°; C2-C3-S15-C16 74°	0.00
2	C1-C2-C3-N4 -127°; C2-C3-N4-C5 165°; C3-N4-C5-C6 160°; C5-C6-C7-C8 35°; C2-C3-S15-C16 -54°	4.23
3	C1-C2-C3-N4 11°; C2-C3-N4-C5 74°; C3-N4-C5-C6 146°; C5-C6-C7-C8 142°; C2-C3-S15-C16 57°; hydrogen bond N4-H···O17 2.26 Å	4.34
4	C1-C2-C3-N4 -5°; C2-C3-N4-C5 149°; C3-N4-C5-C6 -41°; C5-C6-C7-C8 152°; C2-C3-S15-C16 -162°	4.44
5	C1-C2-C3-N4 -119°; C2-C3-N4-C5 -48°; C3-N4-C5-C6 -151°; C5-C6-C7-C8 41°; C2-C3-S15-C16 -68°	4.98

## C=C[C@H](N/C=C\c1ccc(C)cc1)NC(C)=O

conformer	shape	ΔE (kJ/mol)
1	C1-C2-C3-N4 144°; C2-C3-N4-C5 -65°; C3-N4-C5-C6 -145°; C5-C6-C7-C8 -147°; C2-C3-N14-C15 -170°	0.00
2	C1-C2-C3-N4 -14°; C2-C3-N4-C5 -72°; C3-N4-C5-C6 -146°; C5-C6-C7-C8 -143°; C2-C3-N14-C15 -167°	0.88
3	C1-C2-C3-N4 -13°; C2-C3-N4-C5 -71°; C3-N4-C5-C6 -150°; C5-C6-C7-C8 -33°; C2-C3-N14-C15 -166°	2.54
4	C1-C2-C3-N4 -131°; C2-C3-N4-C5 165°; C3-N4-C5-C6 -156°; C5-C6-C7-C8 -31°; C2-C3-N14-C15 -87°	7.02
5	C1-C2-C3-N4 12°; C2-C3-N4-C5 172°; C3-N4-C5-C6 -158°; C5-C6-C7-C8 151°; C2-C3-N14-C15 -132°	7.40

## C=C[C@H](N/C=C/c1ccc(C)cc1)S(C)(=O)=O

conformer	shape	ΔE (kJ/mol)
1	C1-C2-C3-N4 -8°; C2-C3-N4-C5 153°; C3-N4-C5-C6 145°; C5-C6-C7-C8 -21°; C2-C3-S14-C15 -167°	0.00
2	C1-C2-C3-N4 -2°; C2-C3-N4-C5 79°; C3-N4-C5-C6 6°; C5-C6-C7-C8 160°; C2-C3-S14-C15 -165°	0.59
3	C1-C2-C3-N4 -145°; C2-C3-N4-C5 61°; C3-N4-C5-C6 146°; C5-C6-C7-C8 -173°; C2-C3-S14-C15 52°	6.55
4	C1-C2-C3-N4 -122°; C2-C3-N4-C5 73°; C3-N4-C5-C6 -143°; C5-C6-C7-C8 17°; C2-C3-S14-C15 -175°	7.82
5	C1-C2-C3-N4 -127°; C2-C3-N4-C5 167°; C3-N4-C5-C6 158°; C5-C6-C7-C8 24°; C2-C3-S14-C15 -54°	9.51

## C=C[C@H](N/C=C/c1ccc(Cl)cc1)C(F)(F)F

conformer	shape	ΔE (kJ/mol)
1	C1-C2-C3-N4 -1°; C2-C3-N4-C5 79°; C3-N4-C5-C6 3°; C5-C6-C7-C8 -24°; C2-C3-C14-F15 70°	0.00
2	C1-C2-C3-N4 -13°; C2-C3-N4-C5 158°; C3-N4-C5-C6 149°; C5-C6-C7-C8 158°; C2-C3-C14-F15 -56°	0.74
3	C1-C2-C3-N4 -17°; C2-C3-N4-C5 -66°; C3-N4-C5-C6 -154°; C5-C6-C7-C8 -15°; C2-C3-C14-F15 -61°	4.36
4	C1-C2-C3-N4 -122°; C2-C3-N4-C5 139°; C3-N4-C5-C6 18°; C5-C6-C7-C8 -19°; C2-C3-C14-F15 56°	4.73
5	C1-C2-C3-N4 120°; C2-C3-N4-C5 159°; C3-N4-C5-C6 150°; C5-C6-C7-C8 158°; C2-C3-C14-F15 64°	7.08

## C=C[C@H](N/C=C/c1ccc(Cl)cc1)OC(F)(F)F

conformer	shape	ΔE (kJ/mol)
1	C1-C2-C3-N4 129°; C2-C3-N4-C5 -59°; C3-N4-C5-C6 -153°; C5-C6-C7-C8 -8°; C2-C3-O14-C15 -147°	0.00
2	C1-C2-C3-N4 124°; C2-C3-N4-C5 171°; C3-N4-C5-C6 156°; C5-C6-C7-C8 -156°; C2-C3-O14-C15 -115°	0.57
3	C1-C2-C3-N4 -19°; C2-C3-N4-C5 170°; C3-N4-C5-C6 153°; C5-C6-C7-C8 -162°; C2-C3-O14-C15 -112°	0.92
4	C1-C2-C3-N4 -23°; C2-C3-N4-C5 168°; C3-N4-C5-C6 -7°; C5-C6-C7-C8 -159°; C2-C3-O14-C15 -92°	2.69
5	C1-C2-C3-N4 -125°; C2-C3-N4-C5 175°; C3-N4-C5-C6 158°; C5-C6-C7-C8 -157°; C2-C3-O14-C15 -111°	4.41

## C=C[C@H](N/C=C/c1ccc(Cl)cc1)P(C)C

conformer	shape	ΔE (kJ/mol)
1	C1-C2-C3-N4 -131°; C2-C3-N4-C5 69°; C3-N4-C5-C6 10°; C5-C6-C7-C8 -22°; C2-C3-P14-C15 -163°	0.00
2	C1-C2-C3-N4 -136°; C2-C3-N4-C5 63°; C3-N4-C5-C6 148°; C5-C6-C7-C8 -12°; C2-C3-P14-C15 38°	1.98
3	C1-C2-C3-N4 15°; C2-C3-N4-C5 78°; C3-N4-C5-C6 -15°; C5-C6-C7-C8 16°; C2-C3-P14-C15 -55°	2.26
4	C1-C2-C3-N4 4°; C2-C3-N4-C5 75°; C3-N4-C5-C6 -150°; C5-C6-C7-C8 20°; C2-C3-P14-C15 80°	4.16